Calculated effects of one substituent (gas phase, 298.15 K, from a machine-learned potential, ±0.5 kcal/mol)

Deprotonation enthalpy:

substituent: molecule, product, deprotonation enthalpy (kcal/mol)
nitro: COP(=O)(CC(O)C[N+](=O)[O-])OC, COP(=O)(CC([O-])C[N+](=O)[O-])OC, 351.2
cyano: COP(=O)(CC(O)CC#N)OC, COP(=O)(CC([O-])CC#N)OC, 354.0
chloro: COP(=O)(CC(O)CCl)OC, COP(=O)(CC([O-])CCl)OC, 358.0
acetoxy: COP(=O)(CC(O)COC(C)=O)OC, COP(=O)(CC([O-])COC(C)=O)OC, 360.9
bromo: COP(=O)(CC(O)CBr)OC, COP(=O)(CC([O-])CBr)OC, 361.1
methylthio: COP(=O)(CC(O)CSC)OC, COP(=O)(CC([O-])CSC)OC, 361.6
H: COP(=O)(CC(C)O)OC, COP(=O)(CC(C)[O-])OC, 366.4
tert-butyl: COP(=O)(CC(O)CC(C)(C)C)OC, COP(=O)(CC([O-])CC(C)(C)C)OC, 366.9

Proton affinity:

substituent: molecule, product, proton affinity (kcal/mol)
nitro: O=[N+]([O-])c1cc(-c2ccccc2)[nH]n1, O=[N+]([O-])c1cc(-c2ccccc2)[nH][nH+]1, 205.6
bromo: Brc1cc(-c2ccccc2)[nH]n1, Brc1cc(-c2ccccc2)[nH][nH+]1, 215.8
mercapto: Sc1cc(-c2ccccc2)[nH]n1, Sc1cc(-c2ccccc2)[nH][nH+]1, 219.1
ethynyl: C#Cc1cc(-c2ccccc2)[nH]n1, C#Cc1cc(-c2ccccc2)[nH][nH+]1, 219.2
dimethylphosphino: CP(C)c1cc(-c2ccccc2)[nH]n1, CP(C)c1cc(-c2ccccc2)[nH][nH+]1, 225.1
phenoxy: c1ccc(Oc2cc(-c3ccccc3)[nH]n2)cc1, c1ccc(Oc2cc(-c3ccccc3)[nH][nH+]2)cc1, 225.1
hydroxymethyl: OCc1cc(-c2ccccc2)[nH]n1, OCc1cc(-c2ccccc2)[nH][nH+]1, 225.5
amino: Nc1cc(-c2ccccc2)[nH]n1, Nc1cc(-c2ccccc2)[nH][nH+]1, 226.4